Electron affinities of radicals (calculated, gas phase, 298.15 K, from a machine-learned potential, ±2 kJ/mol)

| radical | anion | electron affinity (kJ/mol) |
| --- | --- | --- |
| C#CCOC(=O)[CH]O | C#CCOC(=O)[CH-]O | 135.7 |
| C#CCOC(=O)[CH]OC(C)=O | C#CCOC(=O)[CH-]OC(C)=O | 196.5 |
| C#CCOC(=O)COC([CH2])=O | C#CCOC(=O)COC([CH2-])=O | 202.0 |
| C#CCOC(=O)[CH]c1ccccc1 | C#CCOC(=O)[CH-]c1ccccc1 | 206.6 |
| C#CCOC(=O)CS([CH2])(=O)=O | C#CCOC(=O)CS([CH2-])(=O)=O | 242.6 |
| C#CCOC(=O)C[O] | C#CCOC(=O)C[O-] | 246.9 |
| C#CCOC(=O)[CH]S(C)(=O)=O | C#CCOC(=O)[CH-]S(C)(=O)=O | 318.3 |
| [C]#CCOC(=O)Cc1ccccc1 | [C-]#CCOC(=O)Cc1ccccc1 | 333.2 |
| [C]#CCOC(=O)COC(C)=O | [C-]#CCOC(=O)COC(C)=O | 334.0 |
| [C]#CCOC(=O)CO | [C-]#CCOC(=O)CO | 338.4 |
| [C]#CCOC(=O)CO[N+](=O)[O-] | [C-]#CCOC(=O)CO[N+](=O)[O-] | 346.2 |
| [C]#CCOC(=O)CS(C)(=O)=O | [C-]#CCOC(=O)CS(C)(=O)=O | 361.1 |
| [C]#CCOC(=O)C[N+](=O)[O-] | [C-]#CCOC(=O)C[N+](=O)[O-] | 364.0 |